Tautomeric equilibria, computed (gas phase, 298.15 K, from a machine-learned potential, ±1.4 kJ/mol)

tautomer A	tautomer B	ΔH (A to B) (kJ/mol)	ΔG (A to B) (kJ/mol)	B at equilibrium (%)
C=CC(=O)C(O)=S	C=CC(=O)C(=O)S	-13.4	-15.3	>99
C=CC(=O)C(=N)O	C=CC(=O)C(N)=O	-45.2	-48.0	>99
C=CC=C(O)C=O	C=CCC(=O)C=O	23.2	18.0	<1
CC=CC(=O)C=O	C=CCC(=O)C=O	19.9	19.4	<1
C=C(O)C(=O)C(=O)F	CC(=O)C(=O)C(=O)F	-11.8	-17.8	>99